# Electron affinities of radicals, computed (gas phase, 298.15 K, ±2 kJ/mol)

radical,anion,electron affinity (kJ/mol)
COC(=O)[C](O)C(=O)OC,COC(=O)[C-](O)C(=O)OC,198
COC(=O)C([O])C(=O)OC,COC(=O)C([O-])C(=O)OC,266